Enthalpies of isomers (calculated, gas phase, 298.15 K)

C11H19PSi (±0.02 eV):

isomer: relative enthalpy (eV)
C[P@](C[Si](C)(C)C)c1ccccc1: 0.000
CP(C)c1ccccc1[Si](C)(C)C: 0.102

C16H18N2O5 (±0.014 eV):

CCOC(=O)[C@H](O)c1ccccc1/C(=C\c1ncno1)OCC: 0.000
CCOC(=O)[C@H](O)c1ccccc1/C(=C/c1ncno1)OCC: 0.078

C17H24N2O2 (±0.04 eV):

NC[C@H]1CCCCC[C@H](C(=O)c2ccccc2)[C@@H]1/C=N\O: 3.021
CN(C)c1ccccc1C(=O)N[C@H]1CC[C@@H]2OCCC[C@H]12: 1.096
O=C(N[C@H](O)C1CCCCC1)c1ccc2c(c1)NCCC2: 0.000
O[C@H]([C@H]1CNC[C@@H]2CCCO[C@@H]21)[C@H]1Cc2ccccc2N1: 1.282
CC(=O)n1cncc1C#CCO[C@H]1CCC[C@@H]1C(C)(C)C: 2.930